Calculated positions (bohr) and forces (hartree/bohr, ±0.00018), a distorted molecule. Atoms in the order of the SMILES, hydrogens last

## N#CCC(=S)C(F)(F)F

Energy above the relaxed shape: 0.0090 hartree

11
positions, forces
N 3.805 -2.712 2.903 0.0594 -0.0354 0.0954
C 2.775 -2.024 1.210 -0.0704 0.0309 -0.1040
C 1.365 -1.284 -1.088 -0.0053 0.0191 0.0162
C 0.111 1.308 -0.703 0.0255 -0.0029 0.0012
S 1.494 3.933 -1.391 -0.0053 -0.0043 -0.0003
C -2.430 1.155 0.551 -0.0118 0.0231 -0.0111
F -2.347 -0.181 2.650 -0.0025 -0.0115 0.0009
F -4.055 0.096 -1.131 0.0045 0.0007 0.0148
F -3.308 3.436 1.160 -0.0029 -0.0075 -0.0036
H 2.702 -1.115 -2.585 0.0076 0.0003 -0.0124
H -0.127 -2.575 -1.603 0.0012 -0.0125 0.0029